Relaxed molecules: computed positions (Å); atoms in the order of the SMILES, hydrogens last

# C=C[C@H](C=O)N/C=C\C(C)(C)C

Positions:
C1 -3.110 -2.069 2.351
C2 -1.806 -1.862 2.176
C3 -1.132 -1.894 0.832
C4 -0.296 -3.152 0.705
O5 0.853 -3.153 0.340
N6 -0.290 -0.746 0.617
C7 -0.898 0.450 0.251
C8 -0.350 1.470 -0.425
C9 1.050 1.560 -0.995
C10 1.212 2.930 -1.653
C11 2.103 1.430 0.112
C12 1.287 0.489 -2.068
H13 -3.554 -2.055 3.335
H14 -3.767 -2.250 1.509
H15 -1.154 -1.657 3.016
H16 -1.915 -2.002 0.063
H17 -0.823 -4.085 0.960
H18 0.563 -0.988 0.138
H19 -1.914 0.545 0.615
H20 -0.987 2.336 -0.557
H21 0.491 3.058 -2.462
H22 1.055 3.728 -0.927
H23 2.214 3.039 -2.070
H24 1.979 2.227 0.846
H25 3.106 1.506 -0.312
H26 2.030 0.481 0.641
H27 0.551 0.583 -2.867
H28 1.221 -0.525 -1.673
H29 2.282 0.606 -2.500

Double bonds: C1=C2, C4=O5, C7=C8

Angles: C1–C2–C3 124°, C2–C3–C4 110°, C2–C3–N6 112°, C4–C3–N6 109°, C3–C4–O5 123°, C3–N6–C7 118°, N6–C7–C8 127°, C7–C8–C9 128°, C8–C9–C10 108°, C8–C9–C11 111°, C8–C9–C12 111°, C10–C9–C11 108°, C10–C9–C12 108°, C11–C9–C12 110°

C3 [C@H]: H16, C4, N6 anticlockwise seen from C2
C7=C8 Z: N6 and C9 on the same side

# CC(=O)CC(=S)c1ccc(C)cc1

Positions:
C1 2.345 1.325 2.386
C2 2.282 1.638 0.918
O3 3.166 1.330 0.149
C4 1.045 2.387 0.423
C5 -0.249 1.711 0.809
S6 -1.151 2.330 2.025
C7 -0.612 0.488 0.071
C8 0.235 -0.042 -0.910
C9 -0.112 -1.200 -1.597
C10 -1.309 -1.859 -1.336
C11 -1.686 -3.112 -2.071
C12 -2.155 -1.329 -0.356
C13 -1.817 -0.183 0.336
H14 2.072 2.199 2.977
H15 3.338 0.976 2.644
H16 1.611 0.550 2.615
H17 1.058 3.375 0.883
H18 1.133 2.493 -0.656
H19 1.177 0.432 -1.143
H20 0.560 -1.589 -2.350
H21 -2.705 -3.048 -2.448
H22 -1.019 -3.291 -2.912
H23 -1.636 -3.977 -1.409
H24 -3.092 -1.826 -0.139
H25 -2.478 0.219 1.091

Double bonds: C2=O3, C5=S6
Aromatic bonds: C7:C8, C7:C13, C8:C9, C9:C10, C10:C12, C12:C13

Angles: C1–C2–O3 122°, C1–C2–C4 117°, O3–C2–C4 121°, C2–C4–C5 113°, C4–C5–S6 120°, C4–C5–C7 117°, S6–C5–C7 123°, C5–C7–C8 121°, C5–C7–C13 121°, C8–C7–C13 118°, C7–C8–C9 121°, C8–C9–C10 121°, C9–C10–C11 121°, C9–C10–C12 118°, C11–C10–C12 120°, C10–C12–C13 121°, C7–C13–C12 121°

# Nc1ccc(/C=C/CO)cc1

Positions:
N1 1.740 -3.868 -0.020
C2 1.156 -2.606 -0.132
C3 0.327 -2.114 0.882
C4 -0.207 -0.841 0.804
C5 0.067 -0.004 -0.285
C6 -0.469 1.353 -0.410
C7 -1.266 1.995 0.454
C8 -1.739 3.392 0.230
O9 -1.294 4.278 1.253
C10 0.897 -0.505 -1.289
C11 1.435 -1.782 -1.221
H12 1.229 -4.515 0.557
H13 2.002 -4.284 -0.898
H14 0.105 -2.740 1.737
H15 -0.848 -0.496 1.602
H16 -0.178 1.881 -1.315
H17 -1.582 1.527 1.379
H18 -1.415 3.740 -0.756
H19 -2.826 3.446 0.263
H20 -0.343 4.170 1.326
H21 1.128 0.119 -2.144
H22 2.079 -2.142 -2.013

Double bond: C6=C7
Aromatic bonds: C2:C3, C2:C11, C3:C4, C4:C5, C5:C10, C10:C11

Angles: N1–C2–C3 121°, N1–C2–C11 121°, C3–C2–C11 118°, C2–C3–C4 121°, C3–C4–C5 121°, C4–C5–C6 123°, C4–C5–C10 117°, C6–C5–C10 119°, C5–C6–C7 127°, C6–C7–C8 123°, C7–C8–O9 112°, C5–C10–C11 122°, C2–C11–C10 120°

C6=C7 E: C5 and C8 on opposite sides

# C=C/C=C/C=C/S

Positions:
C1 1.218 3.050 0.795
C2 0.268 2.194 0.397
C3 0.480 0.770 0.247
C4 -0.480 -0.089 -0.149
C5 -0.273 -1.510 -0.301
C6 -1.245 -2.349 -0.693
S7 -1.124 -4.076 -0.915
H8 2.215 2.706 1.032
H9 1.017 4.107 0.893
H10 -0.725 2.565 0.167
H11 1.473 0.391 0.469
H12 -1.471 0.294 -0.368
H13 0.718 -1.895 -0.082
H14 -2.236 -1.974 -0.913
H15 0.166 -4.187 -0.578

Double bonds: C1=C2, C3=C4, C5=C6

Angles: C1–C2–C3 124°, C2–C3–C4 124°, C3–C4–C5 124°, C4–C5–C6 123°, C5–C6–S7 127°

C3=C4 E: C2 and C5 on opposite sides
C5=C6 E: C4 and S7 on opposite sides

# CC#CCC(=O)N(C)CCO

Positions:
C1 2.816 1.991 -2.499
C2 2.198 1.686 -1.213
C3 1.689 1.444 -0.146
C4 1.036 1.147 1.127
C5 -0.389 0.631 0.963
O6 -1.325 1.256 1.457
N7 -0.582 -0.513 0.274
C8 0.468 -1.366 -0.243
C9 -1.954 -0.922 -0.007
C10 -2.567 -1.763 1.095
O11 -2.673 -1.075 2.321
H12 3.710 2.596 -2.363
H13 3.102 1.077 -3.017
H14 2.126 2.542 -3.135
H15 1.624 0.425 1.696
H16 0.949 2.047 1.731
H17 1.428 -1.109 0.187
H18 0.244 -2.402 0.012
H19 0.543 -1.278 -1.328
H20 -2.550 -0.023 -0.159
H21 -1.944 -1.492 -0.937
H22 -1.965 -2.662 1.256
H23 -3.558 -2.085 0.760
H24 -2.429 -0.152 2.171

Double bond: C5=O6
Triple bond: C2#C3

Angles: C1–C2–C3 179°, C2–C3–C4 178°, C3–C4–C5 113°, C4–C5–O6 120°, C4–C5–N7 118°, O6–C5–N7 122°, C5–N7–C8 125°, C5–N7–C9 118°, C8–N7–C9 117°, N7–C9–C10 113°, C9–C10–O11 113°

# NC/C=C(\O)CC(=O)O

Positions:
N1 -1.722 -1.415 -0.931
C2 -1.712 -1.252 0.534
C3 -0.699 -0.224 0.949
C4 0.470 -0.039 0.325
O5 0.851 -0.745 -0.782
C6 1.502 0.961 0.738
C7 1.755 2.064 -0.281
O8 1.940 3.206 0.035
O9 1.795 1.679 -1.565
H10 -2.140 -0.602 -1.364
H11 -2.274 -2.217 -1.200
H12 -2.693 -0.977 0.928
H13 -1.460 -2.225 0.962
H14 -0.911 0.385 1.815
H15 0.038 -1.206 -1.104
H16 1.229 1.437 1.673
H17 2.453 0.440 0.881
H18 1.583 0.732 -1.616

Double bonds: C3=C4, C7=O8

Angles: N1–C2–C3 111°, C2–C3–C4 124°, C3–C4–O5 123°, C3–C4–C6 125°, O5–C4–C6 112°, C4–C6–C7 114°, C6–C7–O8 123°, C6–C7–O9 116°, O8–C7–O9 121°

C3=C4 Z: C2 and O5 on the same side

# C[C@H](CC(C)(C)C)OC(=O)CO

Positions:
C1 1.064 -2.079 -1.314
C2 0.358 -0.896 -0.689
C3 1.319 0.179 -0.213
C4 0.748 1.593 -0.027
C5 0.373 2.192 -1.381
C6 1.842 2.451 0.606
C7 -0.478 1.600 0.886
O8 -0.357 -1.360 0.491
C9 -1.575 -1.850 0.295
O10 -2.132 -1.945 -0.773
C11 -2.225 -2.278 1.588
O12 -3.491 -2.826 1.349
H13 1.570 -1.767 -2.227
H14 1.808 -2.481 -0.626
H15 0.351 -2.861 -1.566
H16 -0.383 -0.498 -1.380
H17 2.135 0.240 -0.938
H18 1.760 -0.167 0.725
H19 -0.410 1.618 -1.877
H20 1.239 2.229 -2.043
H21 0.002 3.211 -1.255
H22 2.742 2.453 -0.012
H23 1.507 3.483 0.719
H24 2.110 2.073 1.594
H25 -1.320 1.077 0.431
H26 -0.260 1.127 1.843
H27 -0.791 2.629 1.075
H28 -2.293 -1.401 2.238
H29 -1.575 -3.004 2.080
H30 -3.638 -2.747 0.398

Double bond: C9=O10

Angles: C1–C2–C3 113°, C1–C2–O8 108°, C3–C2–O8 106°, C2–C3–C4 117°, C3–C4–C5 110°, C3–C4–C6 108°, C3–C4–C7 112°, C5–C4–C6 109°, C5–C4–C7 109°, C6–C4–C7 109°, C2–O8–C9 117°, O8–C9–O10 126°, O8–C9–C11 112°, O10–C9–C11 122°, C9–C11–O12 111°

C2 [C@H]: H16, C3, O8 anticlockwise seen from C1

# N#CCC(=O)OC(=O)Cc1ccc(F)cc1

Positions:
N1 0.329 3.028 -0.910
C2 -0.473 3.162 -0.089
C3 -1.454 3.276 0.985
C4 -1.000 2.627 2.285
O5 -1.321 3.032 3.355
O6 -0.106 1.583 2.174
C7 -0.339 0.616 1.215
O8 -1.419 0.457 0.728
C9 0.923 -0.149 0.938
C10 0.758 -1.157 -0.160
C11 0.571 -2.506 0.128
C12 0.390 -3.435 -0.890
C13 0.398 -2.987 -2.197
F14 0.227 -3.876 -3.187
C15 0.582 -1.654 -2.520
C16 0.761 -0.740 -1.491
H17 -2.379 2.793 0.672
H18 -1.661 4.321 1.205
H19 1.687 0.590 0.692
H20 1.234 -0.616 1.875
H21 0.566 -2.839 1.158
H22 0.245 -4.485 -0.683
H23 0.581 -1.349 -3.556
H24 0.897 0.309 -1.724

Double bonds: C4=O5, C7=O8
Triple bond: N1#C2
Aromatic bonds: C10:C11, C10:C16, C11:C12, C12:C13, C13:C15, C15:C16

Angles: N1–C2–C3 177°, C2–C3–C4 113°, C3–C4–O5 123°, C3–C4–O6 117°, O5–C4–O6 120°, C4–O6–C7 118°, O6–C7–O8 122°, O6–C7–C9 110°, O8–C7–C9 128°, C7–C9–C10 113°, C9–C10–C11 121°, C9–C10–C16 120°, C11–C10–C16 119°, C10–C11–C12 121°, C11–C12–C13 118°, C12–C13–F14 119°, C12–C13–C15 122°, F14–C13–C15 119°, C13–C15–C16 119°, C10–C16–C15 121°